Computed effects of one substituent (gas phase, 298.15 K, ±2 kJ/mol)

Bond dissociation enthalpy:

substituent	molecule	product	bond dissociation enthalpy (kJ/mol)
acetyl	COC(=O)CC(C(C)=O)C(=O)O	COC(=O)C[C](C(C)=O)C(=O)O + [H]	383.8
tert-butyl	COC(=O)CC(C(=O)O)C(C)(C)C	COC(=O)C[C](C(=O)O)C(C)(C)C + [H]	392.9
H	COC(=O)CCC(=O)O	COC(=O)C[CH]C(=O)O + [H]	400.1
methylsulfonyl	COC(=O)CC(C(=O)O)S(C)(=O)=O	COC(=O)C[C](C(=O)O)S(C)(=O)=O + [H]	402.2
difluoromethyl	COC(=O)CC(C(=O)O)C(F)F	COC(=O)C[C](C(=O)O)C(F)F + [H]	403.2

substituent	molecule	product	bond dissociation enthalpy (kJ/mol)
aminomethyl	NCc1ccccc1[N+](=O)[O-]	NCc1[c]cccc1[N+](=O)[O-] + [H]	472.8
methyl	Cc1ccccc1[N+](=O)[O-]	Cc1[c]cccc1[N+](=O)[O-] + [H]	473.2
amino	Nc1ccccc1[N+](=O)[O-]	Nc1[c]cccc1[N+](=O)[O-] + [H]	475.9
chloro	O=[N+]([O-])c1ccccc1Cl	O=[N+]([O-])c1ccc[c]c1Cl + [H]	480.6
fluoro	O=[N+]([O-])c1ccccc1F	O=[N+]([O-])c1ccc[c]c1F + [H]	484.3

Deprotonation enthalpy:

substituent	molecule	product	deprotonation enthalpy (kJ/mol)
chloro	Cc1ccc(Cl)[nH]1	Cc1ccc(Cl)[n-]1	1455.7
fluoro	Cc1ccc(F)[nH]1	Cc1ccc(F)[n-]1	1459.1
ethynyl	C#Cc1ccc(C)[nH]1	C#Cc1ccc(C)[n-]1	1467.7
isopropyl	Cc1ccc(C(C)C)[nH]1	Cc1ccc(C(C)C)[n-]1	1494.0
amino	Cc1ccc(N)[nH]1	Cc1ccc(N)[n-]1	1497.4